**Computed effects of one substituent (isolated molecules, 298.15 K, machine-learned potential, ±2 kJ/mol)**

Bond dissociation enthalpy

| substituent | molecule | product | bond dissociation enthalpy (kJ/mol) |
| --- | --- | --- | --- |
| carboxymethyl | O=C(O)CCCC(Br)Br | O=C(O)CCC[C](Br)Br + [H] | 400.3 |
| H | CCC(Br)Br | CC[C](Br)Br + [H] | 400.8 |
| allyl | C=CCCCC(Br)Br | C=CCCC[C](Br)Br + [H] | 401.1 |
| bromo | BrCCC(Br)Br | BrCC[C](Br)Br + [H] | 403.3 |
| ethynyl | C#CCCC(Br)Br | C#CCC[C](Br)Br + [H] | 403.3 |
| 4-aminophenyl | Nc1ccc(CCC(Br)Br)cc1 | Nc1ccc(CC[C](Br)Br)cc1 + [H] | 403.8 |
| fluoro | FCCC(Br)Br | FCC[C](Br)Br + [H] | 404.6 |
| trifluoromethoxy | FC(F)(F)OCCC(Br)Br | FC(F)(F)OCC[C](Br)Br + [H] | 405.2 |

Deprotonation enthalpy

| substituent | molecule | product | deprotonation enthalpy (kJ/mol) |
| --- | --- | --- | --- |
| nitro | O=[N+]([O-])C1CCC1 (nitrocyclobutane) | O=[N+]([O-])[C-]1CCC1 | 1499.9 |
| formyl | O=CC1CCC1 (formylcyclobutane) | O=C[C-]1CCC1 | 1539.6 |
| acetyl | CC(=O)C1CCC1 (acetylcyclobutane) | CC(=O)[C-]1CCC1 | 1549.9 |
| methylsulfonyl | CS(=O)(=O)C1CCC1 (methylsulfonylcyclobutane) | CS(=O)(=O)[C-]1CCC1 | 1555.3 |
| carboxy | O=C(O)C1CCC1 (carboxycyclobutane) | O=C(O)[C-]1CCC1 | 1558.2 |
| methoxycarbonyl | COC(=O)C1CCC1 (methoxycarbonylcyclobutane) | COC(=O)[C-]1CCC1 | 1570.0 |
| cyano | N#CC1CCC1 (cyanocyclobutane) | N#C[C-]1CCC1 | 1577.9 |
| carbamoyl | NC(=O)C1CCC1 (carbamoylcyclobutane) | NC(=O)[C-]1CCC1 | 1581.5 |
| methylsulfinyl | CS(=O)C1CCC1 (methylsulfinylcyclobutane) | CS(=O)[C-]1CCC1 | 1589.5 |

Proton affinity

| substituent | molecule | product | proton affinity (kJ/mol) |
| --- | --- | --- | --- |
| chloro | COP(OC)OCCl | COP(OC)[OH+]CCl | 805.1 |
| difluoromethyl | COP(OC)OCC(F)F | COP(OC)[OH+]CC(F)F | 810.9 |
| 4-pyridyl | COP(OC)OCc1ccncc1 | COP(OC)[OH+]Cc1ccncc1 | 816.4 |
| 4-(trifluoromethyl)phenyl | COP(OC)OCc1ccc(C(F)(F)F)cc1 | COP(OC)[OH+]Cc1ccc(C(F)(F)F)cc1 | 819.2 |
| ethynyl | C#CCOP(OC)OC | C#CC[OH+]P(OC)OC | 828.1 |
| fluoromethyl | COP(OC)OCCF | COP(OC)[OH+]CCF | 829.2 |
| oxiranyl | COP(OC)OCC1CO1 | COP(OC)[OH+]CC1CO1 | 838.0 |
| 4-chlorophenyl | COP(OC)OCc1ccc(Cl)cc1 | COP(OC)[OH+]Cc1ccc(Cl)cc1 | 838.4 |
| hydroxymethyl | COP(OC)OCCO | COP(OC)[OH+]CCO | 838.7 |
| cyclopropyl | COP(OC)OCC1CC1 | COP(OC)[OH+]CC1CC1 | 843.2 |
| trimethylsilyl | COP(OC)OC[Si](C)(C)C | COP(OC)[OH+]C[Si](C)(C)C | 852.7 |
| methoxymethyl | COCCOP(OC)OC | COCC[OH+]P(OC)OC | 856.8 |